## Computed conformers (isolated molecules, atoms numbered as in the SMILES, hydrogens last, from a machine-learned potential, ±0.4 kJ/mol)

### O=S(=O)(N[C@H]1CC[C@@H]2OCC[C@@H]2C1)c1nc[nH]n1

conformer	shape	ΔE (kJ/mol)
1	O1-S2-N4-C5 166°; S2-N4-C5-C6 63°; O1-S2-C14-N15 -63°; N4 on C5 axial; O9 on C8 axial; C11 on C12 equatorial	0.0
2	O1-S2-N4-C5 180°; S2-N4-C5-C6 92°; O1-S2-C14-N15 83°; N4 on C5 axial; O9 on C8 axial; C11 on C12 equatorial	1.0
3	O1-S2-N4-C5 178°; S2-N4-C5-C6 143°; O1-S2-C14-N15 -81°; N4 on C5 equatorial; O9 on C8 equatorial; C11 on C12 axial	5.9
4	O1-S2-N4-C5 178°; S2-N4-C5-C6 141°; O1-S2-C14-N15 -80°; N4 on C5 equatorial; O9 on C8 equatorial; C11 on C12 axial	5.9
5	O1-S2-N4-C5 16°; S2-N4-C5-C6 77°; O1-S2-C14-N15 26°; N4 on C5 axial; O9 on C8 axial; C11 on C12 equatorial	7.1

### C[C@H]1[C@H](CNc2ccncc2)CCCC[C@H]1P(C)C

conformer	shape	ΔE (kJ/mol)
1	C2-C3-C4-N5 67°; C3-C4-N5-C6 -158°; C4-N5-C6-C7 -16°; C15-C16-P17-C18 -162°	0.0
2	C2-C3-C4-N5 -178°; C3-C4-N5-C6 -64°; C4-N5-C6-C7 -20°; C15-C16-P17-C18 -164°	1.1
3	C2-C3-C4-N5 -63°; C3-C4-N5-C6 136°; C4-N5-C6-C7 -15°; C15-C16-P17-C18 -169°	3.0
4	C2-C3-C4-N5 177°; C3-C4-N5-C6 -178°; C4-N5-C6-C7 -16°; C15-C16-P17-C18 -163°	3.6
5	C2-C3-C4-N5 169°; C3-C4-N5-C6 -86°; C4-N5-C6-C7 11°; C15-C16-P17-C18 -165°	3.7